Electron affinities of radicals, calculated (isolated molecules, 298.15 K, from a machine-learned potential, ±0.5 kcal/mol)

radical,anion,electron affinity (kcal/mol)
Cc1ccc([C]2CC(=O)NC2=O)cc1,Cc1ccc([C-]2CC(=O)NC2=O)cc1,52.1
Cc1ccc(C2[CH]C(=O)NC2=O)cc1,Cc1ccc(C2[CH-]C(=O)NC2=O)cc1,53.3
COc1ccc(C=C[C](C=O)C2CCC2)cc1,COc1ccc(C=C[C-](C=O)C2CCC2)cc1,45.2
[CH2]C(=O)Nc1ccc(C(C)=O)cc1C#N,[CH2-]C(=O)Nc1ccc(C(C)=O)cc1C#N,59.7
CC(=O)[N]c1ccc(C(C)=O)cc1C#N,CC(=O)[N-]c1ccc(C(C)=O)cc1C#N,82.1
[CH2]C(=O)c1ccc(NC(C)=O)c(C#N)c1,[CH2-]C(=O)c1ccc(NC(C)=O)c(C#N)c1,56.9
C=C[C]1CC(F)CCC1=O,C=C[C-]1CC(F)CCC1=O,47.0
C=CC1CC(F)C[CH]C1=O,C=CC1CC(F)C[CH-]C1=O,47.1
N#Cc1ccc(C(O)[S])cc1,N#Cc1ccc(C(O)[S-])cc1,70.5
[O]S(=O)(=O)OC[N+](=O)[O-],O=[N+]([O-])COS(=O)(=O)[O-],125.6
CSC1=Nc2ccc(C3CC3)cc2[N]1,CSc1nc2ccc(C3CC3)cc2[n-]1,67.9
[C]#CCSCNC(C)=O,[C-]#CCSCNC(C)=O,86.9
C#CCSCNC([CH2])=O,C#CCSCNC([CH2-])=O,40.4
CCOC(C(CC)C1=C[N]C=C1)C(c1cccnn1)[Si](C)(C)C,CCOC(C(CC)c1cc[n-]c1)C(c1cccnn1)[Si](C)(C)C,58.5
[CH2]C(=O)OCNS(=O)(=O)CF,[CH2-]C(=O)OCNS(=O)(=O)CF,56.3
CC(=O)OC[N]S(=O)(=O)CF,CC(=O)OC[N-]S(=O)(=O)CF,87.5
CC(=O)OCNS(=O)(=O)[CH]F,CC(=O)OCNS(=O)(=O)[CH-]F,52.0
[NH]C1COCNC1NO,[NH-]C1COCNC1NO,35.5
NC1COC[N]C1NO,NC1COC[N-]C1NO,47.0
NC1COCNC1[N]O,NC1COCNC1[N-]O,22.5
NC1COCNC1N[O],NC1COCNC1N[O-],24.4